Bond lengths and angles, computed (gas phase, atoms numbered as in the SMILES, hydrogens last):

CCc1cccc(CS)c1:

bond	length (Å)
C1-C2	1.528
C2-C3	1.504
C3:C4	1.397
C4:C5	1.388
C5:C6	1.392
C6:C7	1.392
C7-C8	1.500
C8-S9	1.822
C7:C10	1.395
C10:C3	1.391

angle	value (degrees)
C1-C2-C3	111.6
C2-C3-C4	120.8
C2-C3-C10	120.5
C4-C3-C10	118.6
C3-C4-C5	120.6
C4-C5-C6	120.1
C5-C6-C7	120.1
C6-C7-C8	120.3
C6-C7-C10	119.1
C8-C7-C10	120.6
C7-C8-S9	113.4
C7-C10-C3	121.5

CCc1cccc(Cc2ccc(C#N)cc2)c1:

bond	length (Å)
C1-C2	1.528
C2-C3	1.504
C3:C4	1.396
C4:C5	1.388
C5:C6	1.392
C6:C7	1.392
C7-C8	1.509
C8-C9	1.509
C9:C10	1.397
C10:C11	1.384
C11:C12	1.398
C12-C13	1.434
C13#N14	1.158
C12:C15	1.394
C15:C16	1.389
C7:C17	1.395
C17:C3	1.392
C16:C9	1.393

angle	value (degrees)
C1-C2-C3	111.6
C2-C3-C4	120.8
C2-C3-C17	120.6
C4-C3-C17	118.5
C3-C4-C5	120.6
C4-C5-C6	120.2
C5-C6-C7	120.2
C6-C7-C8	121.1
C6-C7-C17	118.9
C8-C7-C17	119.9
C7-C8-C9	112.0
C8-C9-C10	120.0
C8-C9-C16	121.2
C10-C9-C16	118.8

CCc1cccc(ON=O)c1:

bond	length (Å)
C1-C2	1.528
C2-C3	1.504
C3:C4	1.394
C4:C5	1.391
C5:C6	1.389
C6:C7	1.387
C7-O8	1.386
O8-N9	1.464
N9=O10	1.162
C7:C11	1.387
C11:C3	1.394

angle	value (degrees)
C1-C2-C3	111.6
C2-C3-C4	121.0
C2-C3-C11	120.2
C4-C3-C11	118.8
C3-C4-C5	120.8
C4-C5-C6	120.4
C5-C6-C7	118.6
C6-C7-O8	117.5
C6-C7-C11	121.6
O8-C7-C11	120.9
C7-O8-N9	110.3
O8-N9-O10	110.2
C7-C11-C3	119.8

CCc1cccc(OS(C)(=O)=O)c1:

bond	length (Å)
C1-C2	1.528
C2-C3	1.504
C3:C4	1.394
C4:C5	1.391
C5:C6	1.390
C6:C7	1.386
C7-O8	1.402
O8-S9	1.598
S9-C10	1.759
S9=O11	1.417
S9=O12	1.423
C7:C13	1.384
C13:C3	1.395

angle	value (degrees)
C1-C2-C3	111.6
C2-C3-C4	121.3
C2-C3-C13	119.8
C4-C3-C13	118.9
C3-C4-C5	120.9
C4-C5-C6	120.2
C5-C6-C7	118.4
C6-C7-O8	117.4
C6-C7-C13	122.2
O8-C7-C13	120.4
C7-O8-S9	118.8
O8-S9-C10	101.9
O8-S9-O11	104.3
O8-S9-O12	109.5

CN(C)Cc1cccc(Br)c1:

bond	length (Å)
C1-N2	1.453
N2-C3	1.451
N2-C4	1.454
C4-C5	1.506
C5:C6	1.395
C6:C7	1.388
C7:C8	1.393
C8:C9	1.386
C9-Br10	1.891
C9:C11	1.390
C11:C5	1.391

angle	value (degrees)
C1-N2-C3	110.1
C1-N2-C4	110.8
C3-N2-C4	110.1
N2-C4-C5	112.3
C4-C5-C6	120.2
C4-C5-C11	120.5
C6-C5-C11	119.3
C5-C6-C7	120.4
C6-C7-C8	120.6
C7-C8-C9	118.5
C8-C9-Br10	119.4
C8-C9-C11	121.6
Br10-C9-C11	119.1
C9-C11-C5	119.6

CN(C)Cc1cccc(C2CCC2)c1:

bond	length (Å)
C1-N2	1.453
N2-C3	1.451
N2-C4	1.457
C4-C5	1.506
C5:C6	1.392
C6:C7	1.391
C7:C8	1.389
C8:C9	1.396
C9-C10	1.497
C10-C11	1.551
C11-C12	1.544
C12-C13	1.543
C9:C14	1.394
C14:C5	1.393
C13-C10	1.550

angle	value (degrees)
C1-N2-C3	110.0
C1-N2-C4	110.8
C3-N2-C4	109.9
N2-C4-C5	112.5
C4-C5-C6	121.1
C4-C5-C14	119.8
C6-C5-C14	119.1
C5-C6-C7	120.2
C6-C7-C8	120.0
C7-C8-C9	120.7
C8-C9-C10	120.8
C8-C9-C14	118.4
C10-C9-C14	120.8
C9-C10-C11	120.1